Calculated electron affinities of radicals (isolated molecules, 298.15 K, ±0.02 eV)

radical: anion; electron affinity (eV)
O=C[CH]C(=O)OCCl: O=C[CH-]C(=O)OCCl; 3.354
C[N]C(=O)OCC(N)=O: C[N-]C(=O)OCC(N)=O; 3.126
CNC(=O)O[CH]C(N)=O: CNC(=O)O[CH-]C(N)=O; 1.794
CNC(=O)OCC([NH])=O: CNC(=O)OCC([NH-])=O; 3.342
COC([NH])NC(=O)c1ccccc1: COC([NH-])NC(=O)c1ccccc1; 1.847
COC(N)[N]C(=O)c1ccccc1: COC(N)[N-]C(=O)c1ccccc1; 3.207
C=C(Cl)C=CC([NH])=O: C=C(Cl)C=CC([NH-])=O; 3.157
CC([O])CO[N+](=O)[O-]: CC([O-])CO[N+](=O)[O-]; 2.627
[CH2]S(=O)(=O)c1ccc2cc(CN)oc2c1: [CH2-]S(=O)(=O)c1ccc2cc(CN)oc2c1; 2.405
CS(=O)(=O)c1ccc2cc(C[NH])oc2c1: CS(=O)(=O)c1ccc2cc(C[NH-])oc2c1; 1.545